# Bonds broken and formed, calculated (isolated molecules, 298.15 K, bond dissociation enthalpies in kJ/mol, ±2 kJ/mol)

NCC(CO)CO + hydrogen fluoride (F) → OCC(CO)CF + ammonia (N)
Broken: C-N in NCC(CO)CO 364.7, F-H in hydrogen fluoride (F) 570.3
Formed: C-F in OCC(CO)CF 473.6, N-H in ammonia (N) 448.6
ΔH = 935.0 - 922.2 = 12.8 kJ/mol

C#CCC=CCC(=O)O + bromine (BrBr) → O=C(O)CC=CBr + C#CCBr
Broken: C-C in C#CCC=CCC(=O)O 375.6, Br-Br in bromine (BrBr) 192.5
Formed: C-Br in O=C(O)CC=CBr 340.1, C-Br in C#CCBr 236.6
ΔH = 568.1 - 576.7 = -8.6 kJ/mol

COC(=O)N1CCC(N)C1 + hydrogen fluoride (F) → fluoromethane (CF) + NC1CCN(C(=O)O)C1
Broken: C-O in COC(=O)N1CCC(N)C1 359.7, F-H in hydrogen fluoride (F) 570.3
Formed: C-F in fluoromethane (CF) 461.5, O-H in NC1CCN(C(=O)O)C1 455.5
ΔH = 930.0 - 917.0 = 13.0 kJ/mol

CCN(C)C(=O)CS(C)(=O)=O + water (O) → CN(CO)C(=O)CS(C)(=O)=O + methane (C)
Broken: C-C in CCN(C)C(=O)CS(C)(=O)=O 348.2, O-H in water (O) 496.4
Formed: C-O in CN(CO)C(=O)CS(C)(=O)=O 394.3, C-H in methane (C) 438.0
ΔH = 844.6 - 832.3 = 12.3 kJ/mol